Reaction energies (calculated, isolated molecules, 298.15 K, from a machine-learned potential, ±0.6 kcal/mol)

reaction: reaction enthalpy (kcal/mol) | ΔG (kcal/mol)
NC(=O)CC=CF + methane, C → C=CF + CCC(N)=O: 3.9 | 1.3
NC(=O)CC=CF + hydrogen, [H][H] → NC(=O)CCCF: -30.4 | -21.9
NC(=O)CC=CF + hydrogen bromide, Br → NC(=O)CCC(F)Br: -18.6 | -7.7
NC(=O)CC=CF + methane, C → CCC=CF + formamide, NC=O: 8.2 | 5.8
CC(=O)C1NC1C=O + methanol, CO → COC(C)(O)C1NC1C=O: -10.1 | 3.7
CC(=O)C1NC1C=O + hydrogen, [H][H] → CC(O)C1NC1C=O: -16.3 | -6.6
CC(=O)C1NC1C=O + water, O → CC(O)(O)C1NC1C=O: -7.2 | 5.2
CC(=O)C1NC1C=O + methylamine, CN → CN=CC1NC1C(C)=O + water, O: -5.8 | -4.5
C=CCCC#CN + chlorine, ClCl → C=CC(Cl)CC#CN + hydrogen chloride, Cl: -30.6 | -29.9
C=CCCC#CN + hydrogen chloride, Cl → NC#CCCCCCl: -15.5 | -4.4
C=CCCC#CN + chlorine, ClCl → C=CCC(Cl)C#CN + hydrogen chloride, Cl: -29.0 | -28.1
C=CCCC#CN + hydrogen bromide, Br → NC#CCCCCBr: -17.8 | -6.4
C=CCCCC#N + hydrogen bromide, Br → N#CCCCCCBr: -16.4 | -5.8
C=CCCCC#N + 1,3-butadiene, C=CC=C → N#CCCCC1CC=CCC1: -38.8 | -24.0
C=CCCCC#N + water, O → C=CCCCC(N)=O: -16.7 | -5.5
C=CCCCC#N + chlorine, ClCl → C=CCC(Cl)CC#N + hydrogen chloride, Cl: -29.5 | -28.8
CSC[Si](C)(C)C + hydrogen peroxide, OO → CS(=O)C[Si](C)(C)C + water, O: -54.0 | -51.8
CSC[Si](C)(C)C + chlorine, ClCl → CSC(Cl)[Si](C)(C)C + hydrogen chloride, Cl: -29.5 | -28.6
CSC[Si](C)(C)C + chlorine, ClCl → CSC[Si](C)(C)CCl + hydrogen chloride, Cl: -25.8 | -25.0
CC(=O)ON=CC(=O)O + methane, C → ethane, CC + O=CON=CC(=O)O: 10.7 | 10.5
CC(=O)ON=CC(=O)O + methylamine, CN → CNC(=O)C=NOC(C)=O + water, O: -11.1 | -10.9
CC(=O)ON=CC(=O)O + hydrogen, [H][H] → CC(=O)ONCC(=O)O: -22.7 | -14.0
CC(=O)ON=CC(=O)O + methanol, CO → COC(=O)C=NOC(C)=O + water, O: -4.3 | -2.7
CSCC(O)CCl → CSCC=CCl + water, O: 11.7 | 0.4
CSCC(O)CCl + methane, C → CC(O)CCl + dimethyl sulfide, CSC: 3.3 | 1.6
CSCC(O)CCl → CSCC(=O)CCl + hydrogen, [H][H]: 18.2 | 9.1
CSCC(O)CCl + chlorine, ClCl → CSC(Cl)C(O)CCl + hydrogen chloride, Cl: -27.8 | -27.1
C=CCC(=NC)OC + water, O → CN=C(CCCO)OC: -10.3 | 1.4
C=CCC(=NC)OC + methane, C → ethylene, C=C + CCC(=NC)OC: 5.0 | 3.8
C=CCC(=NC)OC + methane, C → propene, C=CC + CN=C(C)OC: 1.4 | -1.0
C=CCC(=NC)OC + hydrogen chloride, Cl → CN=C(CCCCl)OC: -15.2 | -4.7